Calculated bond lengths and angles (isolated molecules, atoms numbered as in the SMILES, hydrogens last)

CC#CC[C@@H](Br)C(C)(C)C:

bond: length (Å)
C1-C2: 1.460
C2#C3: 1.206
C3-C4: 1.461
C4-C5: 1.528
C5-Br6: 1.967
C5-C7: 1.538
C7-C8: 1.526
C7-C9: 1.528
C7-C10: 1.535
C1-H11: 1.088
C1-H12: 1.089
C1-H13: 1.088
C4-H14: 1.091
C4-H15: 1.090
C5-H16: 1.089
C8-H17: 1.089
C8-H18: 1.090
C8-H19: 1.090
C9-H20: 1.091
C9-H21: 1.088
C9-H22: 1.090
C10-H23: 1.091
C10-H24: 1.089
C10-H25: 1.090

angle: value (degrees)
C1-C2-C3: 179.1
C2-C3-C4: 178.7
C3-C4-C5: 112.7
C4-C5-Br6: 107.2
C4-C5-C7: 115.2
Br6-C5-C7: 111.8
C5-C7-C8: 112.1
C5-C7-C9: 110.0
C5-C7-C10: 107.9
C8-C7-C9: 109.6
C8-C7-C10: 109.4
C9-C7-C10: 107.7

N#C[C@@H]1[C@@H](C(F)F)C[C@@H]2CC[C@@H](/C=N\O)C[C@]23SCC[C@H]13:

bond: length (Å)
N1#C2: 1.157
C2-C3: 1.466
C3-C4: 1.545
C4-C5: 1.512
C5-F6: 1.357
C5-F7: 1.365
C4-C8: 1.542
C8-C9: 1.519
C9-C10: 1.523
C10-C11: 1.526
C11-C12: 1.529
C12-C13: 1.498
C13=N14: 1.277
N14-O15: 1.406
C12-C16: 1.535
C16-C17: 1.531
C17-S18: 1.846
S18-C19: 1.806
C19-C20: 1.516
C20-C21: 1.531
C21-C3: 1.538
C17-C9: 1.536
C21-C17: 1.560
C3-H22: 1.092
C4-H23: 1.091
C5-H24: 1.090
C8-H25: 1.090
C8-H26: 1.090
C9-H27: 1.097
C10-H28: 1.091
C10-H29: 1.094
C11-H30: 1.091
C11-H31: 1.095
C12-H32: 1.092
C13-H33: 1.085
O15-H34: 0.959
C16-H35: 1.097
C16-H36: 1.091
C19-H37: 1.087
C19-H38: 1.090
C20-H39: 1.091
C20-H40: 1.091
C21-H41: 1.093

angle: value (degrees)
N1-C2-C3: 178.6
C2-C3-C4: 110.2
C2-C3-C21: 110.2
C4-C3-C21: 112.7
C3-C4-C5: 109.0
C3-C4-C8: 111.6
C5-C4-C8: 111.5
C4-C5-F6: 110.0
C4-C5-F7: 110.1
F6-C5-F7: 106.8
C4-C8-C9: 111.4
C8-C9-C10: 114.5
C8-C9-C17: 111.3
C10-C9-C17: 110.7

N#C[C@@H]1[C@@H](C(F)F)C[C@@H]2CC[C@H](/C=N/O)C[C@]23SCC[C@@H]13:

bond: length (Å)
N1#C2: 1.157
C2-C3: 1.463
C3-C4: 1.560
C4-C5: 1.511
C5-F6: 1.357
C5-F7: 1.365
C4-C8: 1.552
C8-C9: 1.521
C9-C10: 1.520
C10-C11: 1.531
C11-C12: 1.535
C12-C13: 1.503
C13=N14: 1.271
N14-O15: 1.407
C12-C16: 1.547
C16-C17: 1.534
C17-S18: 1.836
S18-C19: 1.848
C19-C20: 1.548
C20-C21: 1.514
C21-C3: 1.528
C17-C9: 1.532
C21-C17: 1.535
C3-H22: 1.093
C4-H23: 1.092
C5-H24: 1.090
C8-H25: 1.090
C8-H26: 1.090
C9-H27: 1.097
C10-H28: 1.091
C10-H29: 1.092
C11-H30: 1.088
C11-H31: 1.093
C12-H32: 1.096
C13-H33: 1.088
O15-H34: 0.959
C16-H35: 1.092
C16-H36: 1.095
C19-H37: 1.087
C19-H38: 1.087
C20-H39: 1.089
C20-H40: 1.089
C21-H41: 1.094

angle: value (degrees)
N1-C2-C3: 178.6
C2-C3-C4: 110.3
C2-C3-C21: 112.3
C4-C3-C21: 105.4
C3-C4-C5: 110.0
C3-C4-C8: 112.1
C5-C4-C8: 112.7
C4-C5-F6: 110.3
C4-C5-F7: 110.7
F6-C5-F7: 106.7
C4-C8-C9: 109.9
C8-C9-C10: 119.7
C8-C9-C17: 112.0
C10-C9-C17: 110.7

CC(C)[C@@H]1CCC[C@@H](C(N)=O)O1:

bond: length (Å)
C1-C2: 1.525
C2-C3: 1.525
C2-C4: 1.523
C4-C5: 1.519
C5-C6: 1.524
C6-C7: 1.521
C7-C8: 1.518
C8-C9: 1.534
C9-N10: 1.353
C9=O11: 1.216
C8-O12: 1.421
O12-C4: 1.433
C1-H13: 1.092
C1-H14: 1.088
C1-H15: 1.089
C2-H16: 1.094
C3-H17: 1.088
C3-H18: 1.093
C3-H19: 1.090
C4-H20: 1.101
C5-H21: 1.090
C5-H22: 1.094
C6-H23: 1.090
C6-H24: 1.093
C7-H25: 1.091
C7-H26: 1.088
C8-H27: 1.092
N10-H28: 1.003
N10-H29: 1.003

angle: value (degrees)
C1-C2-C3: 110.0
C1-C2-C4: 111.3
C3-C2-C4: 110.7
C2-C4-C5: 114.8
C2-C4-O12: 106.2
C5-C4-O12: 110.4
C4-C5-C6: 110.1
C5-C6-C7: 109.9
C6-C7-C8: 110.7
C7-C8-C9: 112.3
C7-C8-O12: 112.8
C9-C8-O12: 111.6
C8-C9-N10: 114.0
C8-C9-O11: 122.4